# Calculated bonds broken and formed (isolated molecules, 298.15 K, bond dissociation enthalpies in kJ/mol, ±3 kJ/mol)

CC(=O)NCNS(=O)(=O)c1cccc(C(N)=O)c1 + F → NF + CC(=O)NCNS(=O)(=O)c1cccc(C=O)c1; broken N-C in CC(=O)NCNS(=O)(=O)c1cccc(C(N)=O)c1 421.8, F-H in F 570.3; formed N-F in NF 291.8, C-H in CC(=O)NCNS(=O)(=O)c1cccc(C=O)c1 382.7; ΔH 992.1 - 674.5 = 317.6 kJ/mol